## Vibrations, calculated (isolated molecules, harmonic)

### CC(=O)CCSSCCN, C6H13NOS2

Vibrational wavenumbers, cm⁻¹: 39, 58, 70, 76, 109, 135, 145, 167, 227, 263, 272, 330, 341, 435, 466, 474, 524, 592, 652, 662, 764, 827, 853, 864, 908, 926, 981, 1022, 1035, 1070, 1098, 1149, 1177, 1215, 1217, 1240, 1303, 1311, 1376, 1385, 1398, 1402, 1453, 1457, 1467, 1473, 1486, 1496, 1667, 1770, 3025, 3036, 3043, 3047, 3065, 3092, 3093, 3105, 3115, 3125, 3164, 3495, 3580
Zero-point energy: 501.3 kJ/mol
Entropy at 298.15 K (vibrations below 60 cm^-1 counted as 60): 478.3 J/(mol K)
Rotational constants (GHz): 1.486, 0.619, 0.528

### C=C(CO/C=C/[Si](C)(C)C)[S@](C)=O, C9H18O2SSi

Vibrational wavenumbers, cm⁻¹: 19, 28, 53, 67, 83, 104, 149, 152, 154, 173, 181, 190, 196, 218, 230, 236, 264, 283, 314, 329, 333, 371, 459, 529, 585, 624, 654, 676, 696, 701, 702, 742, 753, 758, 816, 820, 862, 865, 900, 963, 965, 972, 980, 984, 1010, 1034, 1112, 1178, 1230, 1258, 1284, 1288, 1288, 1295, 1329, 1371, 1393, 1437, 1458, 1460, 1461, 1462, 1467, 1471, 1472, 1479, 1506, 1643, 1680, 3012, 3026, 3027, 3028, 3051, 3065, 3107, 3109, 3110, 3113, 3114, 3115, 3142, 3151, 3156, 3177, 3190, 3242
Zero-point energy: 664.8 kJ/mol
Entropy at 298.15 K (vibrations below 60 cm^-1 counted as 60): 574.6 J/(mol K)
Rotational constants (GHz): 1.482, 0.203, 0.196

### C=Cc1cccc(NCc2ccccc2)c1, C15H15N

Vibrational wavenumbers, cm⁻¹: 26, 34, 37, 71, 131, 157, 206, 211, 272, 290, 333, 410, 427, 438, 460, 471, 507, 542, 558, 566, 626, 673, 680, 708, 723, 727, 749, 800, 813, 863, 874, 890, 914, 926, 937, 980, 992, 1006, 1010, 1016, 1018, 1028, 1048, 1082, 1089, 1105, 1122, 1172, 1184, 1194, 1203, 1229, 1275, 1298, 1310, 1322, 1342, 1350, 1361, 1391, 1460, 1469, 1487, 1492, 1508, 1532, 1547, 1633, 1635, 1653, 1657, 1680, 2984, 3072, 3147, 3156, 3164, 3168, 3181, 3182, 3190, 3199, 3199, 3208, 3212, 3240, 3622
Zero-point energy: 681.0 kJ/mol
Entropy at 298.15 K (vibrations below 60 cm^-1 counted as 60): 490.3 J/(mol K)
Rotational constants (GHz): 0.839, 0.368, 0.294

### C#CN1C[C@H]2CCCC[C@]2(C(C)(C)C)N[C@H]1C(=O)N[C@@H]1CCCS1, C19H31N3OS

Vibrational wavenumbers, cm⁻¹: 18, 33, 38, 52, 68, 78, 89, 104, 127, 138, 147, 182, 221, 230, 244, 249, 258, 279, 293, 308, 314, 327, 346, 353, 364, 368, 388, 405, 412, 422, 436, 438, 471, 490, 504, 507, 513, 518, 536, 567, 583, 601, 623, 633, 662, 688, 698, 720, 772, 805, 813, 844, 868, 869, 878, 900, 901, 908, 924, 944, 949, 955, 964, 970, 983, 999, 1013, 1026, 1032, 1041, 1059, 1065, 1088, 1099, 1117, 1130, 1147, 1154, 1163, 1166, 1178, 1179, 1190, 1206, 1218, 1241, 1244, 1248, 1260, 1265, 1282, 1286, 1297, 1310, 1321, 1339, 1350, 1357, 1359, 1363, 1372, 1378, 1383, 1387, 1392, 1397, 1399, 1409, 1426, 1428, 1483, 1485, 1485, 1491, 1492, 1493, 1498, 1500, 1508, 1509, 1511, 1520, 1526, 1532, 1536, 1540, 1737, 2185, 2950, 2987, 3009, 3018, 3028, 3028, 3038, 3040, 3045, 3048, 3050, 3052, 3067, 3075, 3076, 3095, 3100, 3101, 3102, 3104, 3106, 3110, 3118, 3120, 3129, 3136, 3148, 3152, 3470, 3538, 3621
Zero-point energy: 1272.5 kJ/mol
Entropy at 298.15 K (vibrations below 60 cm^-1 counted as 60): 673.0 J/(mol K)
Rotational constants (GHz): 0.444, 0.134, 0.124

### C#CN1C[C@H]2CCCC[C@@]2(C(C)(C)C)N[C@H]1C(=O)N[C@H]1CCCS1, C19H31N3OS

Vibrational wavenumbers, cm⁻¹: 16, 23, 31, 47, 60, 77, 82, 86, 116, 144, 162, 171, 202, 221, 250, 265, 282, 289, 290, 305, 320, 325, 334, 343, 369, 382, 386, 398, 407, 418, 431, 453, 459, 484, 494, 516, 527, 532, 541, 554, 594, 601, 619, 661, 665, 700, 703, 719, 739, 802, 822, 831, 863, 865, 870, 891, 893, 922, 932, 941, 948, 951, 958, 966, 983, 1000, 1019, 1028, 1038, 1043, 1044, 1056, 1061, 1092, 1099, 1107, 1129, 1134, 1160, 1181, 1184, 1195, 1200, 1224, 1228, 1246, 1249, 1256, 1266, 1286, 1291, 1294, 1303, 1313, 1325, 1328, 1332, 1359, 1361, 1366, 1372, 1386, 1392, 1393, 1396, 1399, 1401, 1402, 1410, 1426, 1485, 1489, 1490, 1491, 1492, 1499, 1502, 1503, 1508, 1509, 1514, 1521, 1524, 1529, 1536, 1558, 1748, 2170, 3013, 3022, 3022, 3028, 3031, 3038, 3039, 3041, 3048, 3049, 3050, 3057, 3065, 3075, 3092, 3095, 3098, 3101, 3102, 3104, 3107, 3111, 3113, 3116, 3118, 3128, 3130, 3144, 3469, 3530, 3587
Zero-point energy: 1272.8 kJ/mol
Entropy at 298.15 K (vibrations below 60 cm^-1 counted as 60): 677.3 J/(mol K)
Rotational constants (GHz): 0.481, 0.111, 0.108

### CSc1cccc(S(=O)(=O)NC[N+](=O)[O-])c1, C8H10N2O4S2

Vibrational wavenumbers, cm⁻¹: 30, 47, 54, 65, 76, 114, 126, 181, 225, 229, 243, 262, 300, 339, 353, 363, 403, 436, 467, 484, 523, 553, 582, 595, 613, 679, 695, 720, 748, 800, 806, 839, 894, 897, 929, 981, 993, 1000, 1011, 1062, 1105, 1118, 1146, 1190, 1197, 1211, 1261, 1302, 1342, 1359, 1362, 1405, 1410, 1443, 1464, 1480, 1487, 1494, 1504, 1614, 1623, 1629, 3046, 3105, 3140, 3151, 3183, 3191, 3203, 3219, 3220, 3581
Zero-point energy: 495.9 kJ/mol
Entropy at 298.15 K (vibrations below 60 cm^-1 counted as 60): 530.0 J/(mol K)
Rotational constants (GHz): 0.609, 0.366, 0.306